## Computed tautomers (isolated molecules, 298.15 K, ±0.6 kcal/mol)

tautomer A: tautomer B, ΔH (A to B) (kcal/mol), ΔG (A to B) (kcal/mol)
- CC(=O)Oc1ccon1: C=C(O)Oc1ccon1, 22.7, 23.6
- CC(=O)c1cc(-c2ccc([N+](=O)[O-])cc2)on1: C=C(O)c1cc(-c2ccc([N+](=O)[O-])cc2)on1, 9.7, 10.5